Calculated bond dissociation enthalpy by substituent (gas phase, 298.15 K, machine-learned potential, ±2 kJ/mol):

| substituent | molecule | product | bond dissociation enthalpy (kJ/mol) |
| --- | --- | --- | --- |
| formyl | NC(C=O)C(=O)NC[N+](=O)[O-] | NC(C=O)C(=O)N[CH][N+](=O)[O-] + [H] | 372.6 |
| methylsulfonyl | CS(=O)(=O)C(N)C(=O)NC[N+](=O)[O-] | CS(=O)(=O)C(N)C(=O)N[CH][N+](=O)[O-] + [H] | 383.9 |
| dimethylamino | CN(C)C(N)C(=O)NC[N+](=O)[O-] | CN(C)C(N)C(=O)N[CH][N+](=O)[O-] + [H] | 379.6 |
| aminomethyl | NCC(N)C(=O)NC[N+](=O)[O-] | NCC(N)C(=O)N[CH][N+](=O)[O-] + [H] | 384.4 |
| acetyl | CC(=O)C(N)C(=O)NC[N+](=O)[O-] | CC(=O)C(N)C(=O)N[CH][N+](=O)[O-] + [H] | 385.9 |
| nitro | NC(C(=O)NC[N+](=O)[O-])[N+](=O)[O-] | NC(C(=O)N[CH][N+](=O)[O-])[N+](=O)[O-] + [H] | 374.9 |
| isopropyl | CC(C)C(N)C(=O)NC[N+](=O)[O-] | CC(C)C(N)C(=O)N[CH][N+](=O)[O-] + [H] | 374.3 |
| amino | NC(N)C(=O)NC[N+](=O)[O-] | NC(N)C(=O)N[CH][N+](=O)[O-] + [H] | 369.7 |

| substituent | molecule | product | bond dissociation enthalpy (kJ/mol) |
| --- | --- | --- | --- |
| isopropyl | CC(C)CNC(=O)CC1CC1 | CC(C)C[N]C(=O)CC1CC1 + [H] | 451.4 |
| cyclopropyl | O=C(CC1CC1)NCC1CC1 | O=C(CC1CC1)[N]CC1CC1 + [H] | 452.0 |
| benzyl | O=C(CC1CC1)NCCc1ccccc1 | O=C(CC1CC1)[N]CCc1ccccc1 + [H] | 455.4 |
| chloro | O=C(CC1CC1)NCCl | O=C(CC1CC1)[N]CCl + [H] | 463.9 |
| methoxy | COCNC(=O)CC1CC1 | COC[N]C(=O)CC1CC1 + [H] | 453.0 |
| 4-aminophenyl | Nc1ccc(CNC(=O)CC2CC2)cc1 | Nc1ccc(C[N]C(=O)CC2CC2)cc1 + [H] | 454.5 |
| ethynyl | C#CCNC(=O)CC1CC1 | C#CC[N]C(=O)CC1CC1 + [H] | 456.4 |
| formyl | O=CCNC(=O)CC1CC1 | O=CC[N]C(=O)CC1CC1 + [H] | 453.3 |

| substituent | molecule | product | bond dissociation enthalpy (kJ/mol) |
| --- | --- | --- | --- |
| fluoro | FN1CCC(Br)CC1 | FN1C[CH]C(Br)CC1 + [H] | 407.1 |
| dimethylamino | CN(C)N1CCC(Br)CC1 | CN(C)N1C[CH]C(Br)CC1 + [H] | 405.5 |
| H | BrC1CCNCC1 | BrC1[CH]CNCC1 + [H] | 406.8 |
| phenyl | BrC1CCN(c2ccccc2)CC1 | BrC1[CH]CN(c2ccccc2)CC1 + [H] | 408.1 |
| formyl | O=CN1CCC(Br)CC1 | O=CN1C[CH]C(Br)CC1 + [H] | 407.6 |
| carbamoyl | NC(=O)N1CCC(Br)CC1 | NC(=O)N1C[CH]C(Br)CC1 + [H] | 408.7 |
| methylthio | CSN1CCC(Br)CC1 | CSN1C[CH]C(Br)CC1 + [H] | 406.3 |
| cyano | N#CN1CCC(Br)CC1 | N#CN1C[CH]C(Br)CC1 + [H] | 408.3 |